# Computed geometry (isolated molecules, Å, at the energy minimum)

32
C13H17NO
H 2.719 -3.279 2.290
C 2.131 -2.469 1.870
C 0.541 1.348 1.434
H 0.321 1.994 2.273
H 3.677 -1.023 1.753
C 2.915 -1.443 1.090
H 4.258 -1.387 -0.599
H -3.765 1.674 -0.199
H -4.908 0.675 -1.914
H 1.021 1.089 -1.260
H -2.106 1.689 1.595
H 2.882 -2.485 -0.796
C -2.316 1.329 -1.760
C -0.417 1.344 0.324
C -0.029 1.172 -1.015
C 1.643 0.582 1.536
C -4.532 1.463 -2.569
H 1.450 -0.592 -0.096
C -0.960 1.161 -2.040
H 0.191 -1.659 1.661
H 2.258 0.663 2.423
O -3.154 1.295 -2.833
C -2.725 1.527 -0.444
H -0.655 1.035 -3.069
C 0.811 -2.456 2.050
H -4.733 2.435 -2.116
C 3.620 -2.104 -0.088
H 4.225 -2.945 0.247
N 2.127 -0.324 0.605
H -5.031 1.402 -3.530
C -1.777 1.536 0.575
H 0.321 -3.242 2.604
SMILES: C=C[C@@H](C)N/C=C\c1ccc(OC)cc1

36
C14H18ClNS2
H -3.815 0.484 -2.836
H 3.675 2.477 2.430
C 0.801 -0.420 -0.612
S -2.739 -1.497 -3.679
S 1.621 1.973 0.550
H -0.385 -1.609 -3.148
H 1.126 -0.336 -1.652
C -3.385 -0.401 -2.370
C -1.293 -2.003 -2.692
H 0.331 2.318 -1.766
H 1.676 -0.705 -0.032
C 3.082 1.652 2.797
C 2.596 -0.025 4.448
H -2.557 0.306 -0.517
H -0.540 -1.487 0.633
C -1.511 -1.443 -1.285
Cl 4.696 1.600 4.949
C -0.251 -1.511 -0.421
C 0.290 0.932 -0.111
H -0.663 0.491 -2.886
H -1.225 -3.088 -2.674
H -2.257 -2.087 -0.810
C 1.551 -0.430 3.638
N 1.238 0.140 2.467
H 0.214 -2.487 -0.586
H 0.923 -1.258 3.939
C -2.191 -0.074 -1.476
H -4.163 -0.920 -1.813
C 3.369 1.043 3.999
C -1.288 0.973 -2.134
H 2.809 -0.516 5.384
C -0.414 1.778 -1.174
H -0.382 0.753 0.728
H -1.016 2.534 -0.667
H -1.912 1.680 -2.685
C 1.991 1.162 2.064
SMILES: Clc1ccnc(S[C@@H]2CC[C@@H]3CSC[C@@H]3CC2)c1

36
C14H18ClNS2
C 0.209 -1.323 1.009
H -0.265 0.413 -2.731
H 1.798 -3.044 -0.225
C -0.222 -1.602 -1.974
C -0.368 4.495 0.627
C 0.423 5.247 1.468
N 1.086 2.604 0.943
C -0.651 -0.093 0.709
C 1.552 4.686 2.058
H -1.715 -0.341 0.696
H 1.232 -1.099 0.696
S -0.987 2.243 -0.721
C -1.118 -3.946 -1.482
H -1.961 -2.100 -0.837
H -0.956 -3.130 1.040
H 2.691 2.879 2.196
H 0.824 0.733 -0.601
H -0.422 -1.945 -2.991
H -1.286 -3.999 -2.556
C -0.958 -2.511 -0.988
C -0.249 -2.637 0.366
C -0.256 0.582 -0.605
H -0.503 0.632 1.507
H 0.860 -1.675 -1.838
C 0.933 -3.587 0.155
C -0.670 -0.143 -1.884
C 0.015 3.166 0.390
H -1.949 -4.435 -0.975
Cl 0.010 6.889 1.796
S 0.426 -4.824 -1.078
H 1.221 -4.085 1.079
H -1.249 4.912 0.163
H 2.181 5.258 2.722
C 1.828 3.364 1.759
H -1.761 -0.111 -1.981
H 0.257 -1.471 2.089
SMILES: Clc1ccnc(S[C@H]2CC[C@@H]3CSC[C@@H]3CC2)c1

28
C8H14F3N3
H -1.186 2.303 1.302
H 1.303 -2.320 -1.418
C 1.206 -1.286 0.475
C -0.847 -0.844 -1.482
N 0.168 0.905 2.160
C 0.711 -2.344 -0.490
C -1.137 1.255 1.608
H 0.697 -1.418 1.429
F 0.365 1.534 -2.451
H -1.109 -2.842 -1.282
C 0.969 0.151 -0.010
C 1.217 1.104 1.163
H -1.893 1.091 2.374
H 0.818 -3.334 -0.048
C -0.466 0.335 -0.574
H 0.356 1.471 2.977
H 1.681 0.374 -0.808
F -1.744 1.690 -2.054
H -1.662 -0.519 0.774
H 2.276 -1.411 0.653
C -0.551 1.581 -1.467
N -0.700 -2.088 -0.750
N -1.484 0.430 0.466
H -1.886 -0.722 -1.781
F -0.338 2.730 -0.811
H 2.178 0.855 1.616
H -0.215 -0.817 -2.380
H 1.272 2.139 0.810
SMILES: FC(F)(F)[C@@]12CNCC[C@@H]1CNCN2

28
C8H14F3N3
C 1.371 -1.110 -0.978
H -2.293 1.229 0.789
N 0.622 -1.417 -2.196
C 0.942 1.991 1.331
H -1.583 0.320 -1.738
C -1.064 -1.099 1.140
H 1.600 -0.039 1.754
H -0.942 -2.497 -1.398
H 0.763 -0.667 -2.862
H 2.606 0.829 0.604
F -2.381 -1.173 1.333
C -0.720 -0.075 0.046
C 0.783 0.099 -0.257
F -0.642 -2.341 0.860
H 0.775 0.897 -1.015
N -0.497 1.938 1.568
H -1.328 -1.632 -2.876
C 1.573 0.658 0.917
C -1.246 1.304 0.501
H -0.685 1.474 2.444
H 2.407 -0.902 -1.250
H -1.194 1.950 -0.382
N -1.447 -0.495 -1.152
F -0.524 -0.791 2.334
H 1.376 -1.994 -0.341
H 1.417 2.391 2.225
C -0.800 -1.560 -1.928
H 1.113 2.712 0.526
SMILES: FC(F)(F)[C@@]12CNCC[C@H]1CNCN2

21
C6H8F3NO3
H 1.334 -1.043 -1.855
C -0.446 1.755 2.182
H -3.024 -1.049 -1.959
F 3.459 -1.788 -0.396
O -0.044 1.204 0.919
H -2.831 0.560 -1.257
C 2.644 -1.386 0.585
O 1.363 -1.349 0.203
H -0.600 0.955 2.901
C 1.093 -0.513 -0.938
C -0.917 0.344 0.385
O -1.978 0.055 0.872
H 0.367 2.401 2.488
H -1.368 2.318 2.067
F 2.752 -2.230 1.594
C -0.378 -0.213 -0.913
N -1.056 -0.429 -1.961
F 3.095 -0.192 0.989
H -2.665 0.306 -3.017
H 1.670 0.407 -0.857
C -2.471 -0.113 -2.033
SMILES: C/N=C(/COC(F)(F)F)C(=O)OC